# Calculated geometry (isolated molecules, Å, at the energy minimum)

## COCOC(=O)c1cccc(N(C)C)c1, C11H15NO3

30
C11H15NO3
H -1.757 3.610 2.486
H -0.025 3.223 -1.165
C 0.636 -3.825 -2.467
C -0.884 1.064 2.233
H 1.061 -3.248 -3.290
H -1.449 1.618 2.966
C -1.030 3.280 -0.753
C -2.078 3.501 1.452
C -0.620 1.622 0.969
C 0.546 -0.431 0.398
O 1.742 -2.372 -0.186
H 0.651 -1.954 1.913
H -1.688 2.645 -1.358
O 1.649 -4.241 -1.564
C 2.445 -3.209 -1.115
H 0.172 -4.728 -2.849
H -3.005 2.914 1.436
H -1.364 4.310 -0.839
H -2.290 4.495 1.069
C -0.426 -0.203 2.564
H 0.306 1.184 -0.947
N -1.029 2.909 0.648
C 1.288 -1.186 -0.646
C 0.090 0.837 0.051
H 2.810 -2.586 -1.931
O 1.466 -0.789 -1.772
C 0.298 -0.967 1.659
H -0.646 -0.598 3.546
H 3.252 -3.656 -0.546
H -0.117 -3.219 -1.962

Rotational constants (GHz): 1.394, 0.277, 0.247

## COCOC(=O)c1cccc(O)c1, C9H10O4

23
C9H10O4
H -2.471 0.010 -1.558
H 3.117 2.318 -0.221
H -3.715 -0.883 -0.660
H 4.529 0.299 -0.510
C 0.769 -0.062 0.274
H 0.697 2.081 0.284
O -1.184 -1.370 0.640
O -3.476 1.103 -0.103
C 1.320 1.211 0.156
H 1.104 -2.174 0.202
H -4.185 0.367 -1.842
C -0.670 -0.280 0.574
H 3.232 -2.932 -0.248
C 2.676 1.336 -0.127
C -3.454 0.084 -1.092
C 1.561 -1.197 0.107
O 3.739 -2.124 -0.348
C -2.741 0.799 1.021
C 2.911 -1.056 -0.175
C 3.474 0.213 -0.292
H -2.962 -0.198 1.402
O -1.329 0.880 0.764
H -2.941 1.574 1.752

Rotational constants (GHz): 1.963, 0.392, 0.353